**Calculated reaction enthalpies from bond strengths (gas phase, 298.15 K, bond dissociation enthalpies in kJ/mol, from a machine-learned potential, ±2 kJ/mol)**

CC(=O)Nc1cnc(C)nc1 + Br -> CC(=O)Br + Cc1ncc(N)cn1; broken C-N in CC(=O)Nc1cnc(C)nc1 346, Br-H in Br 365; formed C-Br in CC(=O)Br 290, N-H in Cc1ncc(N)cn1 381; ΔH 711 - 671 = 40 kJ/mol

CC(=O)Nc1cnc(C=O)nc1 + [H][H] -> CC(N)=O + O=Cc1ncccn1; broken N-C in CC(=O)Nc1cnc(C=O)nc1 465, H-H in [H][H] 435; formed N-H in CC(N)=O 467, C-H in O=Cc1ncccn1 480; ΔH 900 - 947 = -47 kJ/mol